Bond lengths and angles, calculated (isolated molecules, atoms numbered as in the SMILES, hydrogens last):

**NCBc1ccc(Cl)cc1**

bond,length (Å)
N1-C2,1.466
C2-B3,1.564
B3-C4,1.545
C4:C5,1.407
C5:C6,1.388
C6:C7,1.390
C7-Cl8,1.730
C7:C9,1.389
C9:C10,1.388
C10:C4,1.406

angle,value (degrees)
N1-C2-B3,118.5
C2-B3-C4,128.4
B3-C4-C5,123.9
B3-C4-C10,118.6
C5-C4-C10,117.5
C4-C5-C6,121.4
C5-C6-C7,119.1
C6-C7-Cl8,119.3
C6-C7-C9,121.5
Cl8-C7-C9,119.2
C7-C9-C10,118.6
C9-C10-C4,122.0

**CC(=O)O[C@H](CC#N)c1ccccc1**

bond,length (Å)
C1-C2,1.497
C2=O3,1.204
C2-O4,1.351
O4-C5,1.433
C5-C6,1.535
C6-C7,1.462
C7#N8,1.156
C5-C9,1.503
C9:C10,1.394
C10:C11,1.390
C11:C12,1.391
C12:C13,1.390
C13:C14,1.390
C14:C9,1.393

angle,value (degrees)
C1-C2-O3,126.1
C1-C2-O4,110.6
O3-C2-O4,123.3
C2-O4-C5,116.0
O4-C5-C6,109.5
O4-C5-C9,108.2
C6-C5-C9,112.7
C5-C6-C7,112.0
C6-C7-N8,178.7
C5-C9-C10,121.4
C5-C9-C14,119.0
C10-C9-C14,119.5
C9-C10-C11,120.0
C10-C11-C12,120.4

**OCC[C@H]1N[C@]2(/C=N\C3CCCC3)N[C@H]12**

bond,length (Å)
O1-C2,1.416
C2-C3,1.522
C3-C4,1.516
C4-N5,1.515
N5-C6,1.464
C6-C7,1.487
C7=N8,1.270
N8-C9,1.449
C9-C10,1.529
C10-C11,1.539
C11-C12,1.549
C12-C13,1.531
C6-N14,1.477
N14-C15,1.479
C15-C4,1.520
C15-C6,1.487
C13-C9,1.525

angle,value (degrees)
O1-C2-C3,111.9
C2-C3-C4,112.6
C3-C4-N5,112.6
C3-C4-C15,115.6
N5-C4-C15,89.1
C4-N5-C6,89.8
N5-C6-C7,125.2
N5-C6-N14,107.4
N5-C6-C15,92.3
C7-C6-N14,119.6
C7-C6-C15,134.3
N14-C6-C15,59.8
C6-C7-N8,128.7
C7-N8-C9,120.7

**CCOc1cncc(S(=O)(=O)c2cnnc(F)n2)c1**

bond,length (Å)
C1-C2,1.506
C2-O3,1.429
O3-C4,1.347
C4:C5,1.406
C5:N6,1.325
N6:C7,1.339
C7:C8,1.385
C8-S9,1.750
S9=O10,1.428
S9=O11,1.429
S9-C12,1.795
C12:C13,1.391
C13:N14,1.332
N14:N15,1.327
N15:C16,1.322
C16-F17,1.312
C16:N18,1.319
C8:C19,1.396
C19:C4,1.385
N18:C12,1.321

angle,value (degrees)
C1-C2-O3,107.3
C2-O3-C4,116.9
O3-C4-C5,116.1
O3-C4-C19,125.5
C5-C4-C19,118.4
C4-C5-N6,124.2
C5-N6-C7,117.7
N6-C7-C8,121.5
C7-C8-S9,119.6
C7-C8-C19,121.4
S9-C8-C19,119.0
C8-S9-O10,108.9
C8-S9-O11,109.5
C8-S9-C12,102.4

**CO[C@](SC)(C(C)=O)C(=O)c1cnc(/C=N/O)nn1**

bond,length (Å)
C1-O2,1.432
O2-C3,1.401
C3-S4,1.821
S4-C5,1.804
C3-C6,1.543
C6-C7,1.495
C6=O8,1.211
C3-C9,1.528
C9=O10,1.211
C9-C11,1.499
C11:C12,1.399
C12:N13,1.318
N13:C14,1.343
C14-C15,1.465
C15=N16,1.277
N16-O17,1.386
C14:N18,1.339
N18:N19,1.324
N19:C11,1.326

angle,value (degrees)
C1-O2-C3,117.2
O2-C3-S4,107.0
O2-C3-C6,108.2
O2-C3-C9,113.3
S4-C3-C6,112.8
S4-C3-C9,103.9
C6-C3-C9,111.6
C3-S4-C5,99.1
C3-C6-C7,119.1
C3-C6-O8,116.8
C7-C6-O8,123.8
C3-C9-O10,122.3
C3-C9-C11,117.7
O10-C9-C11,119.9

**CO[C@](SC)(C(C)=O)C(=O)c1cnc(/C=N\O)nn1**

bond,length (Å)
C1-O2,1.426
O2-C3,1.397
C3-S4,1.835
S4-C5,1.803
C3-C6,1.525
C6-C7,1.494
C6=O8,1.214
C3-C9,1.538
C9=O10,1.207
C9-C11,1.500
C11:C12,1.394
C12:N13,1.321
N13:C14,1.347
C14-C15,1.460
C15=N16,1.290
N16-O17,1.359
C14:N18,1.344
N18:N19,1.319
N19:C11,1.332

angle,value (degrees)
C1-O2-C3,115.5
O2-C3-S4,108.0
O2-C3-C6,109.6
O2-C3-C9,110.8
S4-C3-C6,105.3
S4-C3-C9,113.5
C6-C3-C9,109.5
C3-S4-C5,103.4
C3-C6-C7,117.6
C3-C6-O8,117.8
C7-C6-O8,124.6
C3-C9-O10,124.0
C3-C9-C11,116.5
O10-C9-C11,119.5